Reaction thermochemistry (calculated, gas phase, 298.15 K, ±0.5 to 1 kcal/mol)

reaction	heat of reaction (kcal/mol)	Gibbs energy of reaction (kcal/mol)
CC(=O)c1ccc2cc(C(=O)O)oc2c1 + C = CC + O=Cc1ccc2cc(C(=O)O)oc2c1	8.7	7.9
CC(=O)c1ccc2cc(C(=O)O)oc2c1 + [H][H] = CC(O)c1ccc2cc(C(=O)O)oc2c1	-12.3	-3.5
CC(=O)c1ccc2cc(C(=O)O)oc2c1 + O[N+](=O)[O-] = CC(=O)c1cc([N+](=O)[O-])c2cc(C(=O)O)oc2c1 + O	-28.6	-27.1
CC(=O)c1ccc2cc(C(=O)O)oc2c1 + CN = CNC(=O)c1cc2ccc(C(C)=O)cc2o1 + O	-10.2	-9.7
CCCC(O)CN(C)C = CCCC(=O)CN(C)C + [H][H]	16.8	8.1
CCCC(O)CN(C)C = CCC=CCN(C)C + O	12.4	0.8
CCCC(O)CN(C)C = CCCC=CN(C)C + O	8.9	-2.8
CCCC(O)CN(C)C + C = CCCC(C)O + CN(C)C	6.2	4.6
CC(=O)ON=CCCl + O = CC(=O)ON=CCO + Cl	3.9	4.5
CC(=O)ON=CCCl + ClCl = O=C(CCl)ON=CCCl + Cl	-22.1	-21.2
CC(=O)ON=CCCl + ClCl = CC(=O)ON=CC(Cl)Cl + Cl	-25.3	-24.6
CC(=O)ON=CCCl + [H][H] = CC(=O)ONCCCl	-21.2	-12.2
CC(=O)C1C(=O)NC(=O)C1N(C)C + C#N = CN(C)C1C(=O)NC(=O)C1C(C)(O)C#N	-12.8	-0.8
CC(=O)C1C(=O)NC(=O)C1N(C)C + ClCl = CC(=O)C1(Cl)C(=O)NC(=O)C1N(C)C + Cl	-22.6	-21.4
CC(=O)C1C(=O)NC(=O)C1N(C)C + ClCl = CC(=O)C1C(=O)NC(=O)C1N(C)CCl + Cl	-31.8	-31.1
CC(=O)C1C(=O)NC(=O)C1N(C)C + NO = CC(=NO)C1C(=O)NC(=O)C1N(C)C + O	-9.6	-8.3
CN(C)C1CN(Cc2ccccc2)CCO1 + ClCl = CN(C)C1CN(Cc2ccccc2Cl)CCO1 + Cl	-28.8	-28.0
CN(C)C1CN(Cc2ccccc2)CCO1 + O[N+](=O)[O-] = CN(C)C1CN(Cc2ccc([N+](=O)[O-])cc2)CCO1 + O	-30.9	-29.2
CN(C)C1CN(Cc2ccccc2)CCO1 + ClCl = CN(CCl)C1CN(Cc2ccccc2)CCO1 + Cl	-32.5	-31.5
CN(C)C1CN(Cc2ccccc2)CCO1 + O[N+](=O)[O-] = CN(C)C1CN(Cc2ccccc2[N+](=O)[O-])CCO1 + O	-25.2	-23.2
C=CC=CC=Cc1ccc(OC)cc1 + C=CC=C = C=CC1CC=CCC1C=Cc1ccc(OC)cc1	-29.5	-14.7
C=CC=CC=Cc1ccc(OC)cc1 + C = C=CC + C=CC=Cc1ccc(OC)cc1	9.6	7.4
C=CC=CC=Cc1ccc(OC)cc1 + C=CC=C = COc1ccc(C=CC=CC2CC=CCC2)cc1	-34.8	-19.8
C=CC=CC=Cc1ccc(OC)cc1 + O = C=CC=CC(O)Cc1ccc(OC)cc1	-1.8	9.7
OCC1CC(Cc2ccccc2)CO1 = C=C1CC(Cc2ccccc2)CO1 + O	4.9	-6.7
OCC1CC(Cc2ccccc2)CO1 + ClCl = OCC1CC(C(Cl)c2ccccc2)CO1 + Cl	-29.6	-29.5
OCC1CC(Cc2ccccc2)CO1 + ClCl = OCC1CC(Cc2ccc(Cl)cc2)CO1 + Cl	-29.1	-29.1
OCC1CC(Cc2ccccc2)CO1 + ClCl = OCC1CC(Cc2cccc(Cl)c2)CO1 + Cl	-29.2	-29.0
CC(=O)Nc1cc(O)on1 + ClCl = CC(=O)Nc1noc(O)c1Cl + Cl	-21.7	-20.7
CC(=O)Nc1cc(O)on1 + O[N+](=O)[O-] = CC(=O)Nc1noc(O)c1[N+](=O)[O-] + O	-28.9	-26.0
CC(=O)Nc1cc(O)on1 + O = CC(=O)O + Nc1cc(O)on1	1.3	0.2
CC(=O)Nc1cc(O)on1 + ClCl = O=C(CCl)Nc1cc(O)on1 + Cl	-26.0	-24.9
COC1CN(OC)CCO1 + ClCl = COC1OCCN(OC)C1Cl + Cl	-31.1	-30.4
COC1CN(OC)CCO1 + ClCl = COC1CN(OC)CC(Cl)O1 + Cl	-31.5	-31.0
FC(F)(F)c1ccc(-c2cccs2)cc1 + ClCl = FC(F)(F)c1ccc(-c2sccc2Cl)cc1 + Cl	-26.9	-26.2
FC(F)(F)c1ccc(-c2cccs2)cc1 + ClCl = FC(F)(F)c1ccc(-c2cccs2)cc1Cl + Cl	-26.1	-25.3
FC(F)(F)c1ccc(-c2cccs2)cc1 + C = Cc1ccc(-c2cccs2)cc1 + FC(F)F	5.3	2.8
FC(F)(F)c1ccc(-c2cccs2)cc1 + O[N+](=O)[O-] = O=[N+]([O-])c1cc(-c2cccs2)ccc1C(F)(F)F + O	-22.0	-20.2
CB(C)CCN + ClCl = CB(C)C(Cl)CN + Cl	-30.8	-30.5
CB(C)CCN + ClCl = CB(CCl)CCN + Cl	-25.9	-25.1
CB(C)CCN + C = CCB(C)C + CN	5.2	2.5
CC(=O)Nc1ccc(C(=O)O)[nH]1 + O[N+](=O)[O-] = CC(=O)Nc1[nH]c(C(=O)O)cc1[N+](=O)[O-] + O	-34.8	-32.9
CC(=O)Nc1ccc(C(=O)O)[nH]1 + CO = COC(=O)c1ccc(NC(C)=O)[nH]1 + O	-4.6	-3.5
CC(=O)Nc1ccc(C(=O)O)[nH]1 + C = CC + O=CNc1ccc(C(=O)O)[nH]1	9.4	9.2
CC(=O)Nc1ccc(C(=O)O)[nH]1 + ClCl = CC(=O)Nc1cc(Cl)c(C(=O)O)[nH]1 + Cl	-24.6	-24.2